Computed forces (±0.009 eV/Å), one bond to hydrogen stretched or pressed. Atoms in the order of the SMILES, hydrogens last

molecule                        bond     relaxed length (Å)  length (Å)  force on H, away from its neighbour (eV/Å)  energy above the relaxed shape (eV)
C=C[C@H](C=O)OC/C=C/OC(C)=O     C4–H18   1.105               0.972       5.954                                       0.345
C#CCCC(=O)O[C@H](C)CC#N         C3–H15   1.089               1.308       -3.912                                      0.527
C=C(C)[C@H]1CC[C@H](c2ccco2)C1  C9–H25   1.075               1.398       -4.972                                      1.076
CS(=O)(=O)CC=C=C[SiH3]          C1–H11   1.088               1.413       -4.660                                      1.021
FC/N=C/S                        C2–H6    1.088               1.001       3.769                                       0.151
[SiH3]c1ccc(-c2ccncc2)[nH]1     Si1–H15  1.475               1.298       4.879                                       0.376